Enthalpies of isomers (computed, gas phase, 298.15 K):

**C10H15NO (±2 kJ/mol)**

isomer: relative enthalpy (kJ/mol)
C#C[C@@H]1CCC(=O)[C@@H](N(C)C)C1: 209.4
CC(C)[C@@H]1CC[C@@H](CC#N)C1=O: 0.0

**C11H18O2 (±2 kJ/mol)**

C=CO[C@@H](/C=C/C(C)(C)C)C(C)=O: 45.8
C=C(CO/C=C\CCO)C1CCC1: 156.5
CC(=O)O[C@@H](CC1CCC1)C1CC1: 28.3
C=C[C@@H](COC)O/C=C/C1CCC1: 206.1
COC(=O)[C@@H]1C[C@@H]1/C=C/C(C)(C)C: 0.0

**C9H11FS (±0.9 kJ/mol)**

FC[C@@H]1CC[C@H]1c1cccs1: 0.0
FC[C@@H]1CC[C@@H]1c1cccs1: 7.9